Bond lengths and angles of O=C(CC(F)F)SCC1CCC1 (computed, gas phase, atoms numbered as in the SMILES, hydrogens last)

bond	length (Å)
O1=C2	1.209
C2-C3	1.515
C3-C4	1.507
C4-F5	1.358
C4-F6	1.359
C2-S7	1.759
S7-C8	1.808
C8-C9	1.510
C9-C10	1.544
C10-C11	1.545
C11-C12	1.544
C12-C9	1.547
C3-H13	1.090
C3-H14	1.089
C4-H15	1.087
C8-H16	1.089
C8-H17	1.090
C9-H18	1.090
C10-H19	1.091
C10-H20	1.087
C11-H21	1.087
C11-H22	1.088
C12-H23	1.091
C12-H24	1.087

angle	value (degrees)
O1-C2-C3	122.2
O1-C2-S7	124.2
C3-C2-S7	113.6
C2-C3-C4	110.4
C3-C4-F5	109.5
C3-C4-F6	109.5
F5-C4-F6	107.1
C2-S7-C8	99.4
S7-C8-C9	112.2
C8-C9-C10	118.8
C8-C9-C12	117.9
C10-C9-C12	88.2
C9-C10-C11	88.1
C10-C11-C12	88.3